# Bond lengths and angles, calculated (gas phase, atoms numbered as in the SMILES, hydrogens last)

## O=[N+]([O-])[C@H]1NCS[C@H]2CSCC[C@]21/N=N/c1ccc2ccsc2n1

bond	length (Å)
O1=N2	1.221
N2-O3	1.221
N2-C4	1.515
C4-N5	1.431
N5-C6	1.443
C6-S7	1.818
S7-C8	1.817
C8-C9	1.524
C9-S10	1.805
S10-C11	1.804
C11-C12	1.525
C12-C13	1.544
C13-N14	1.493
N14=N15	1.239
N15-C16	1.432
C16:C17	1.405
C17:C18	1.378
C18:C19	1.401
C19:C20	1.430
C20:C21	1.359
C21:S22	1.726
S22:C23	1.734
C23:N24	1.330
C13-C4	1.553
N24:C16	1.324
C13-C8	1.545
C23:C19	1.409

angle	value (degrees)
O1-N2-O3	124.9
O1-N2-C4	118.4
O3-N2-C4	116.7
N2-C4-N5	108.9
N2-C4-C13	111.0
N5-C4-C13	118.6
C4-N5-C6	117.9
N5-C6-S7	114.3
C6-S7-C8	97.0
S7-C8-C9	111.9
S7-C8-C13	111.3
C9-C8-C13	115.6
C8-C9-S10	111.6
C9-S10-C11	96.8

## O=[N+]([O-])[C@H]1O[C@H](Cl)CC[C@H]1F

bond	length (Å)
O1=N2	1.223
N2-O3	1.209
N2-C4	1.508
C4-O5	1.391
O5-C6	1.394
C6-Cl7	1.815
C6-C8	1.514
C8-C9	1.523
C9-C10	1.513
C10-F11	1.386
C10-C4	1.519

angle	value (degrees)
O1-N2-O3	126.8
O1-N2-C4	113.7
O3-N2-C4	119.5
N2-C4-O5	107.1
N2-C4-C10	108.6
O5-C4-C10	113.5
C4-O5-C6	114.2
O5-C6-Cl7	110.4
O5-C6-C8	112.6
Cl7-C6-C8	109.9
C6-C8-C9	110.9
C8-C9-C10	109.8
C9-C10-F11	109.2
C9-C10-C4	109.5

## O=[N+]([O-])[C@H]1O[C@H](Cl)CC[C@@H]1F

bond	length (Å)
O1=N2	1.218
N2-O3	1.218
N2-C4	1.504
C4-O5	1.402
O5-C6	1.396
C6-Cl7	1.807
C6-C8	1.515
C8-C9	1.524
C9-C10	1.511
C10-F11	1.381
C10-C4	1.516

angle	value (degrees)
O1-N2-O3	126.5
O1-N2-C4	116.8
O3-N2-C4	116.8
N2-C4-O5	104.7
N2-C4-C10	109.9
O5-C4-C10	111.5
C4-O5-C6	114.3
O5-C6-Cl7	110.7
O5-C6-C8	112.3
Cl7-C6-C8	110.1
C6-C8-C9	110.9
C8-C9-C10	108.9
C9-C10-F11	110.6
C9-C10-C4	109.4

## O=[N+]([O-])[C@H]1O[C@@H](Cl)CC[C@H]1F

bond	length (Å)
O1=N2	1.208
N2-O3	1.224
N2-C4	1.509
C4-O5	1.387
O5-C6	1.415
C6-Cl7	1.763
C6-C8	1.512
C8-C9	1.527
C9-C10	1.514
C10-F11	1.383
C10-C4	1.521

angle	value (degrees)
O1-N2-O3	126.9
O1-N2-C4	119.4
O3-N2-C4	113.8
N2-C4-O5	107.6
N2-C4-C10	108.8
O5-C4-C10	113.0
C4-O5-C6	111.0
O5-C6-Cl7	106.4
O5-C6-C8	111.0
Cl7-C6-C8	111.5
C6-C8-C9	109.0
C8-C9-C10	110.5
C9-C10-F11	109.3
C9-C10-C4	109.3

## O=[N+]([O-])[C@H]1O[C@@H](Cl)O[C@]1(Cl)/C=N/[C@@H]1Cc2nncnc21

bond	length (Å)
O1=N2	1.210
N2-O3	1.220
N2-C4	1.513
C4-O5	1.384
O5-C6	1.391
C6-Cl7	1.783
C6-O8	1.391
O8-C9	1.400
C9-Cl10	1.787
C9-C11	1.506
C11=N12	1.264
N12-C13	1.444
C13-C14	1.584
C14-C15	1.514
C15:N16	1.310
N16:N17	1.356
N17:C18	1.330
C18:N19	1.361
N19:C20	1.309
C9-C4	1.548
C20-C13	1.527
C20:C15	1.391

angle	value (degrees)
O1-N2-O3	127.3
O1-N2-C4	119.0
O3-N2-C4	113.7
N2-C4-O5	111.8
N2-C4-C9	112.5
O5-C4-C9	105.2
C4-O5-C6	109.0
O5-C6-Cl7	112.0
O5-C6-O8	106.6
Cl7-C6-O8	111.7
C6-O8-C9	108.3
O8-C9-Cl10	110.8
O8-C9-C11	108.2
O8-C9-C4	102.9

## O=[N+]([O-])[C@H]1O[C@@H](Cl)O[C@]1(Cl)/C=N\[C@H]1Cc2nncnc21

bond	length (Å)
O1=N2	1.223
N2-O3	1.208
N2-C4	1.508
C4-O5	1.379
O5-C6	1.391
C6-Cl7	1.779
C6-O8	1.398
O8-C9	1.386
C9-Cl10	1.796
C9-C11	1.518
C11=N12	1.266
N12-C13	1.448
C13-C14	1.583
C14-C15	1.514
C15:N16	1.310
N16:N17	1.357
N17:C18	1.328
C18:N19	1.363
N19:C20	1.307
C9-C4	1.551
C20-C13	1.523
C20:C15	1.391

angle	value (degrees)
O1-N2-O3	127.5
O1-N2-C4	113.0
O3-N2-C4	119.4
N2-C4-O5	111.6
N2-C4-C9	112.0
O5-C4-C9	105.2
C4-O5-C6	109.5
O5-C6-Cl7	110.7
O5-C6-O8	107.5
Cl7-C6-O8	111.8
C6-O8-C9	109.0
O8-C9-Cl10	110.9
O8-C9-C11	113.7
O8-C9-C4	101.6